Torsional profiles (calculated, gas phase, the rest relaxed at each angle, atoms numbered as in the SMILES, hydrogens last, machine-learned potential, ±0.4 kJ/mol)

**C=C(C(C)C)[C@@H]1CO1**

C1-C2-C3-C4 angle (degrees): relative energy (kJ/mol)
0: 0.9
15: 3.5
30: 8.0
45: 11.5
60: 10.1
75: 5.7
90: 2.4
105: 1.2
120: 1.0
135: 1.7
150: 4.4
165: 8.6
180: 11.5
195: 9.8
210: 5.3
225: 1.5
240: 0.0
255: 0.7
270: 3.0
285: 5.5
300: 6.2
315: 4.5
330: 2.3
345: 0.7

**C=C(C)[C@@H]1C(=O)N[C@@H]1OC**

C1-C2-C4-C5 angle (degrees): relative energy (kJ/mol)
0: 9.0
15: 7.2
30: 6.6
45: 7.7
60: 9.0
75: 9.6
90: 10.0
105: 11.5
120: 14.5
135: 17.4
150: 18.5
165: 15.3
180: 8.2
195: 2.6
210: 0.0
225: 0.4
240: 3.4
255: 8.6
270: 15.4
285: 21.9
300: 22.8
315: 16.7
330: 11.6
345: 8.9

**C=Cc1cccc(N(C)C)c1**

C1-C2-C3-C4 angle (degrees): relative energy (kJ/mol)
0: 0.0
15: 0.1
30: 1.3
45: 4.3
60: 8.8
75: 13.1
90: 14.9
105: 12.9
120: 8.3
135: 3.8
150: 1.1
165: 0.1
180: 0.1
195: 0.1
210: 1.1
225: 3.8
240: 8.3
255: 12.9
270: 14.9
285: 13.1
300: 8.8
315: 4.3
330: 1.3
345: 0.1

**O=C(Br)CF**

O1-C2-C4-F5 angle (degrees): relative energy (kJ/mol)
0: 0.0
15: 1.6
30: 6.1
45: 12.1
60: 17.0
75: 18.7
90: 17.2
105: 14.4
120: 11.6
135: 9.2
150: 7.6
165: 6.8
180: 6.6
195: 6.8
210: 7.6
225: 9.2
240: 11.6
255: 14.4
270: 17.2
285: 18.7
300: 17.0
315: 12.1
330: 6.1
345: 1.6

**CC(=O)OC1=NOCC1**

C1-C2-O4-C5 angle (degrees): relative energy (kJ/mol)
0: 15.9
15: 14.4
30: 22.8
45: 28.1
60: 32.8
75: 36.4
90: 37.2
105: 33.8
120: 26.8
135: 16.0
150: 7.3
165: 1.7
180: 0.0
195: 1.7
210: 7.3
225: 16.0
240: 26.8
255: 33.8
270: 37.2
285: 36.4
300: 32.8
315: 28.1
330: 22.8
345: 14.4